Reaction energies (calculated, isolated molecules, 298.15 K, ±0.03 eV)

reaction	heat of reaction (eV)	Gibbs energy of reaction (eV)
CN(C)N1C=CCC1=O + O = CN(C)N1CC(O)CC1=O	-0.339	0.154